Tautomeric equilibria, computed (isolated molecules, 298.15 K, from a machine-learned potential, ±0.03 eV):

| tautomer A | tautomer B | ΔH (A to B) (eV) | ΔG (A to B) (eV) |
| --- | --- | --- | --- |
| CC(=O)Oc1cc(N(C)C)cc(S(C)(=O)=O)n1 | C=C(O)Oc1cc(N(C)C)cc(S(C)(=O)=O)n1 | 0.891 | 0.934 |
| CC(=O)Oc1cc(N(C)C)nc(C(C)(C)C)c1 | C=C(O)Oc1cc(N(C)C)nc(C(C)(C)C)c1 | 1.051 | 1.073 |
| CC(=O)Oc1cc(S)cc(C(C)(C)C)n1 | C=C(O)Oc1cc(S)cc(C(C)(C)C)n1 | 0.841 | 0.895 |
| CC(=O)Oc1cc(S)cc(C(C)(C)C)n1 | C=C(O)OC1=NC(C(C)(C)C)=CC(=S)C1 | 1.654 | 1.702 |
| CC(=O)Oc1cc(S)cc(C(C)(C)C)n1 | C=C(O)Oc1cc(=S)cc(C(C)(C)C)[nH]1 | 1.457 | 1.493 |
| CC(=O)Oc1cc(S)cc(C(C)(C)C)n1 | CC(=O)Oc1cc(=S)cc(C(C)(C)C)[nH]1 | 0.333 | 0.363 |